Calculated positions (Å), relaxed positions (Å), forces (eV/Å, ±0.009) and work on the way back, half of force times distance (eV), distorted molecules. Atoms in the order of the SMILES, hydrogens last

## N#CCCC[C@@H](S)Cl

{"atoms": ["N", "C", "C", "C", "C", "C", "S", "Cl", "H", "H", "H", "H", "H", "H", "H", "H"],
 "positions": [[1.6, -1.56, 2.18], [1.64, -0.75, 1.35], [1.67, 0.34, 0.39], [0.43, 1.22, 0.43], [-0.96, 0.37, 0.34], [-0.97, -0.54, -0.91], [-2.59, -1.35, -0.92], [-0.65, 0.35, -2.39], [2.53, 0.95, 0.49], [1.78, -0.13, -0.61], [0.45, 1.91, -0.4], [0.38, 1.76, 1.32], [-1.03, -0.23, 1.2], [-1.72, 1.09, 0.28], [-0.22, -1.31, -0.87], [-2.37, -2.17, -1.9]],
 "relaxed_positions": [[1.58, -1.57, 2.16], [1.65, -0.73, 1.36], [1.66, 0.33, 0.36], [0.4, 1.19, 0.41], [-0.9, 0.4, 0.31], [-0.98, -0.54, -0.89], [-2.6, -1.31, -0.9], [-0.65, 0.35, -2.42], [2.54, 0.95, 0.53], [1.78, -0.12, -0.62], [0.45, 1.91, -0.4], [0.38, 1.75, 1.35], [-1.02, -0.23, 1.2], [-1.74, 1.09, 0.27], [-0.22, -1.31, -0.84], [-2.34, -2.17, -1.89]],
 "forces": [[-0.04, 0.49, -0.77], [0.18, -0.36, 1.24], [-0.88, -0.98, -1.42], [-1.71, -1.82, -1.07], [3.51, 0.41, -1.54], [-0.66, -0.21, 1.07], [-0.22, 0.68, 0.76], [0.1, 0.47, -0.61], [1.06, 0.53, 0.46], [-0.19, 0.38, 0.47], [0.05, 0.15, -0.15], [0.05, 0.75, 1.25], [-0.3, -0.69, 0.95], [-1.38, 0.85, -0.05], [0.17, -0.04, 0.19], [0.26, -0.6, -0.77]],
 "work": [[0.01], [0.0], [0.03], [0.06], [0.13], [0.01], [0.02], [0.01], [0.01], [0.0], [0.0], [0.02], [0.0], [0.01], [0.0], [0.0]]}

Sum of the work: 0.33 eV. Energy above the relaxed shape: 0.32 eV

## O=C(O)CC#Cc1ccncc1

{"atoms": ["O", "C", "O", "C", "C", "C", "C", "C", "C", "N", "C", "C", "H", "H", "H", "H", "H", "H", "H"],
 "positions": [[3.05, 0.48, 1.24], [3.02, 1.49, 1.19], [3.83, 2.54, 1.52], [1.68, 2.22, 0.62], [0.61, 1.29, 0.17], [-0.06, 0.29, -0.06], [-0.94, -0.65, -0.19], [-0.84, -1.86, -0.12], [-1.85, -2.92, -0.61], [-3.03, -2.48, -1.1], [-3.32, -1.31, -1.26], [-2.21, -0.51, -1.12], [4.64, 2.14, 1.93], [1.21, 2.87, 1.28], [2.09, 2.83, -0.19], [0.22, -2.27, 0.26], [-1.55, -3.9, -0.23], [-4.27, -1.25, -1.59], [-2.55, 0.76, -1.25]],
 "relaxed_positions": [[3.17, 0.46, 1.34], [2.96, 1.62, 1.13], [3.84, 2.6, 1.42], [1.71, 2.22, 0.53], [0.71, 1.23, 0.19], [-0.12, 0.39, -0.09], [-1.07, -0.62, -0.41], [-0.8, -1.97, -0.15], [-1.76, -2.92, -0.47], [-2.94, -2.63, -1.02], [-3.19, -1.34, -1.27], [-2.3, -0.31, -0.99], [4.62, 2.16, 1.8], [1.31, 2.95, 1.24], [2.01, 2.79, -0.35], [0.14, -2.26, 0.3], [-1.57, -3.97, -0.28], [-4.15, -1.12, -1.72], [-2.56, 0.71, -1.21]],
 "forces": [[3.26, -29.24, 2.23], [-5.74, 29.49, -2.55], [2.18, -1.44, 0.97], [0.63, -1.14, -1.66], [1.04, -0.91, 0.08], [4.24, 6.13, 1.48], [-8.87, 4.54, -6.25], [3.18, -14.53, 1.36], [1.29, 3.82, 1.8], [2.99, -13.43, 2.69], [3.32, 6.04, -0.42], [-1.07, 9.79, 2.16], [-0.99, 0.82, -0.56], [-0.23, 1.27, 1.5], [-0.44, 0.04, -0.21], [-2.37, 0.31, -0.37], [-0.98, -0.02, -1.01], [-2.79, 2.08, -1.27], [1.35, -3.62, 0.05]],
 "work": [[0.6], [2.17], [-0.08], [0.08], [0.08], [0.16], [1.33], [0.84], [0.18], [1.25], [0.13], [1.17], [0.05], [0.01], [0.03], [0.09], [0.04], [0.05], [0.08]]}

Sum of the work: 8.27 eV. Energy above the relaxed shape: 8.22 eV

## COC(O)(Cc1ccc([N+](=O)[O-])cc1)OC

{"atoms": ["C", "O", "C", "O", "C", "C", "C", "C", "C", "N", "O", "O", "C", "C", "O", "C", "H", "H", "H", "H", "H", "H", "H", "H", "H", "H", "H", "H", "H"],
 "positions": [[-0.66, -1.6, -2.02], [-0.05, -1.71, -0.75], [-0.89, -1.46, 0.35], [-0.11, -1.79, 1.46], [-1.35, -0.01, 0.46], [-0.22, 0.98, 0.38], [0.66, 1.14, 1.46], [1.71, 2.04, 1.39], [1.87, 2.79, 0.23], [2.98, 3.75, 0.15], [3.73, 3.83, 1.12], [3.08, 4.41, -0.87], [0.96, 2.49, -0.58], [-0.04, 1.76, -0.76], [-2.05, -2.21, 0.29], [-1.85, -3.62, 0.38], [0.1, -1.87, -2.75], [-1.52, -2.26, -2.11], [-0.98, -0.57, -2.22], [0.67, -2.24, 1.13], [-2.08, 0.18, -0.32], [-1.87, 0.07, 1.41], [0.51, 0.55, 2.35], [2.4, 2.18, 2.21], [1.16, 3.28, -1.72], [-0.72, 1.67, -1.59], [-1.49, -3.9, 1.36], [-2.83, -4.07, 0.2], [-1.15, -3.97, -0.39]],
 "relaxed_positions": [[-0.66, -1.6, -2.02], [-0.05, -1.71, -0.75], [-0.89, -1.46, 0.35], [-0.11, -1.79, 1.46], [-1.35, -0.01, 0.46], [-0.22, 0.98, 0.38], [0.66, 1.14, 1.46], [1.71, 2.04, 1.39], [1.87, 2.79, 0.23], [2.98, 3.75, 0.15], [3.73, 3.83, 1.12], [3.08, 4.41, -0.87], [1.01, 2.67, -0.84], [-0.04, 1.76, -0.76], [-2.05, -2.21, 0.29], [-1.85, -3.62, 0.38], [0.1, -1.87, -2.75], [-1.52, -2.26, -2.11], [-0.98, -0.57, -2.22], [0.67, -2.24, 1.13], [-2.08, 0.18, -0.32], [-1.87, 0.07, 1.41], [0.51, 0.55, 2.35], [2.4, 2.18, 2.21], [1.16, 3.28, -1.72], [-0.72, 1.67, -1.59], [-1.49, -3.9, 1.36], [-2.83, -4.07, 0.2], [-1.15, -3.97, -0.39]],
 "forces": [[-0.01, -0.02, 0.01], [0.02, 0.02, -0.03], [-0.03, -0.04, 0.04], [-0.02, 0.0, -0.02], [0.02, -0.05, 0.15], [-1.11, -1.17, 0.45], [0.02, -0.06, 0.13], [0.8, -0.07, 1.38], [3.84, -0.43, 6.6], [-0.15, 0.28, -0.75], [-0.24, -0.16, -0.06], [-0.05, -0.09, 0.08], [2.77, 9.19, -12.61], [-5.78, -5.6, 1.52], [0.01, 0.02, -0.01], [-0.01, -0.01, 0.01], [0.0, 0.0, 0.01], [0.01, 0.02, 0.0], [0.0, 0.0, 0.0], [0.0, 0.01, 0.01], [0.0, 0.0, -0.02], [-0.02, -0.02, 0.01], [0.01, 0.01, -0.03], [-0.06, -0.12, 0.16], [-0.41, -2.04, 3.08], [0.37, 0.36, -0.09], [0.0, 0.0, -0.01], [0.01, 0.0, 0.0], [0.0, -0.01, 0.0]],
 "work": [[0.0], [0.0], [0.0], [0.0], [0.0], [0.0], [0.0], [0.0], [0.0], [0.0], [0.0], [0.0], [2.54], [0.0], [0.0], [0.0], [0.0], [0.0], [0.0], [0.0], [0.0], [0.0], [0.0], [0.0], [0.0], [0.0], [0.0], [0.0], [0.0]]}

Sum of the work: 2.54 eV. Energy above the relaxed shape: 2.98 eV

## C[S@@](=O)C(=O)/C=C\[C@@H](O)c1cccs1

{"atoms": ["C", "S", "O", "C", "O", "C", "C", "C", "O", "C", "C", "C", "C", "S", "H", "H", "H", "H", "H", "H", "H", "H", "H", "H"],
 "positions": [[-0.99, 3.16, 1.14], [-0.82, 2.05, 2.43], [-1.85, 1.04, 2.48], [0.66, 1.23, 1.63], [1.53, 1.95, 0.99], [0.91, -0.28, 1.92], [0.31, -1.19, 1.21], [-0.61, -1.16, 0.11], [-1.26, 0.22, 0.08], [-0.07, -1.42, -1.16], [1.25, -1.18, -1.62], [1.48, -1.57, -2.93], [0.26, -2.22, -3.51], [-0.97, -2.25, -2.46], [-0.08, 3.77, 1.01], [-1.83, 3.81, 1.53], [-1.26, 2.61, 0.28], [1.65, -0.43, 2.71], [0.49, -2.25, 1.47], [-1.5, -1.85, 0.31], [-1.62, 0.33, 0.89], [1.89, -0.54, -0.97], [2.37, -1.34, -3.43], [0.28, -2.6, -4.47]],
 "relaxed_positions": [[-1.03, 3.21, 1.16], [-0.73, 2.02, 2.47], [-1.88, 1.08, 2.52], [0.71, 1.19, 1.61], [1.52, 1.89, 1.07], [0.89, -0.26, 1.89], [0.3, -1.26, 1.26], [-0.71, -1.11, 0.16], [-1.22, 0.2, 0.09], [-0.07, -1.45, -1.16], [1.18, -1.12, -1.6], [1.42, -1.53, -2.93], [0.35, -2.17, -3.48], [-0.96, -2.26, -2.39], [-0.12, 3.79, 1.03], [-1.85, 3.84, 1.5], [-1.29, 2.67, 0.26], [1.64, -0.46, 2.65], [0.57, -2.28, 1.52], [-1.52, -1.82, 0.34], [-1.73, 0.36, 0.92], [1.9, -0.59, -0.98], [2.35, -1.37, -3.46], [0.26, -2.59, -4.47]],
 "forces": [[-1.62, 2.43, 0.17], [3.69, 0.11, 1.66], [-2.11, -1.22, -0.04], [3.94, 1.69, -2.44], [-3.75, -3.04, 2.93], [0.47, 3.56, 0.6], [0.57, -3.37, 0.77], [-4.92, 2.49, 1.17], [3.0, -1.93, -4.94], [2.37, -1.48, -4.1], [-1.54, 1.11, 1.51], [-3.69, -1.48, -0.51], [5.55, 2.38, 1.19], [-1.18, 0.53, 2.68], [-0.32, -0.5, 0.14], [0.86, -0.51, -0.89], [-0.24, -0.18, -1.06], [-0.51, -0.29, -0.39], [0.46, 0.31, 0.12], [1.27, 0.65, -0.02], [-2.39, 0.45, 4.55], [-0.26, -0.93, -0.8], [0.82, -0.12, -0.84], [-0.48, -0.67, -1.45]],
 "work": [[0.09], [0.2], [0.01], [0.09], [0.23], [0.02], [0.13], [0.34], [0.05], [0.02], [0.1], [0.08], [0.33], [0.09], [0.0], [0.0], [0.01], [0.02], [0.02], [0.0], [0.21], [0.03], [0.01], [0.0]]}

Sum of the work: 2.06 eV. Energy above the relaxed shape: 2.13 eV

## C=CCC(=C=O)Cc1ccco1

{"atoms": ["C", "C", "C", "C", "C", "O", "C", "C", "C", "C", "C", "O", "H", "H", "H", "H", "H", "H", "H", "H", "H", "H"],
 "positions": [[-2.5, 0.55, -1.34], [-1.88, 1.45, -0.63], [-1.11, 1.33, 0.62], [0.36, 1.51, 0.38], [1.08, 2.52, 0.98], [1.61, 3.37, 1.58], [1.16, 0.56, -0.52], [1.12, -0.76, -0.04], [0.41, -1.93, -0.51], [0.86, -3.04, 0.34], [1.57, -2.36, 1.28], [1.82, -1.04, 0.98], [-2.43, -0.43, -0.8], [-3.07, 0.7, -2.23], [-1.85, 2.52, -1.17], [-1.18, 0.28, 0.94], [-1.48, 2.04, 1.33], [0.63, 0.71, -1.48], [2.19, 0.97, -0.68], [-0.11, -2.09, -1.41], [0.57, -4.01, 0.37], [2.07, -2.78, 2.24]],
 "relaxed_positions": [[-2.5, 0.51, -1.29], [-1.85, 1.5, -0.69], [-1.08, 1.34, 0.59], [0.4, 1.54, 0.36], [1.04, 2.5, 0.99], [1.61, 3.36, 1.53], [1.15, 0.61, -0.56], [1.12, -0.8, -0.09], [0.5, -1.92, -0.54], [0.84, -2.97, 0.37], [1.63, -2.41, 1.31], [1.81, -1.09, 1.05], [-2.52, -0.49, -0.87], [-3.04, 0.67, -2.22], [-1.84, 2.49, -1.13], [-1.25, 0.33, 0.98], [-1.44, 2.04, 1.34], [0.69, 0.63, -1.55], [2.19, 0.93, -0.67], [-0.12, -1.98, -1.42], [0.53, -4.0, 0.33], [2.13, -2.79, 2.18]],
 "forces": [[-0.2, -2.66, 1.43], [0.52, 4.93, -2.28], [0.78, -1.33, -0.54], [2.72, 2.99, 1.67], [-2.57, -2.5, -1.01], [0.41, 0.24, -0.07], [-0.53, 3.81, -1.85], [-3.57, -4.02, -4.3], [2.37, 0.84, 1.28], [0.03, 5.26, 0.09], [2.35, -2.3, 2.66], [1.15, -1.96, 3.74], [-0.6, 0.14, -1.13], [0.05, -0.02, -0.2], [0.01, -1.94, 1.53], [-0.48, 0.33, 0.47], [-0.13, 0.14, 0.68], [0.54, -0.81, 0.17], [-0.8, -0.52, 0.32], [-0.58, 0.44, -0.72], [-0.65, -2.25, 0.01], [-0.82, 1.19, -1.95]],
 "work": [[0.09], [0.2], [0.01], [0.08], [0.07], [0.0], [0.13], [0.19], [0.09], [0.19], [0.17], [0.17], [0.06], [0.0], [0.06], [0.03], [0.0], [0.04], [0.01], [0.03], [0.0], [0.03]]}

Sum of the work: 1.67 eV. Energy above the relaxed shape: 1.65 eV